Reaction enthalpies from bond strengths (computed, gas phase, 298.15 K, bond dissociation enthalpies in kcal/mol, ±0.6 kcal/mol)

Nc1ccc(CS(N)(=O)=O)cc1 + chlorine, ClCl -> Nc1ccc(Cl)cc1 + NS(=O)(=O)CCl; broken C-C in Nc1ccc(CS(N)(=O)=O)cc1 107.5, Cl-Cl in chlorine, ClCl 57.8; formed C-Cl in Nc1ccc(Cl)cc1 97.6, C-Cl in NS(=O)(=O)CCl 81.8; ΔH 165.3 - 179.4 = -14.1 kcal/mol

C=Cc1ccc2ccc([N+](=O)[O-])cc2n1 + hydrogen peroxide, OO -> vinyl alcohol, C=CO + O=[N+]([O-])c1ccc2ccc(O)nc2c1; broken C-C in C=Cc1ccc2ccc([N+](=O)[O-])cc2n1 112.1, O-O in hydrogen peroxide, OO 50.1; formed C-O in vinyl alcohol, C=CO 109.7, C-O in O=[N+]([O-])c1ccc2ccc(O)nc2c1 115.8; ΔH 162.2 - 225.5 = -63.3 kcal/mol